**Bonds broken and formed (calculated, gas phase, 298.15 K, bond dissociation enthalpies in kJ/mol, from a machine-learned potential, ±2 kJ/mol)**

CC1CC(C#N)C(=O)O1 + ammonia, N -> methylamine, CN + N#CC1CCOC1=O: ΔH 68.2 kJ/mol
  broken: C-C in CC1CC(C#N)C(=O)O1 380.8, N-H in ammonia, N 448.6
  formed: C-N in methylamine, CN 352.4, C-H in N#CC1CCOC1=O 408.8

CC1CC(C#N)OC1=O + water, O -> N#CC1CC(CO)C(=O)O1 + hydrogen, [H][H]: ΔH 86.2 kJ/mol
  broken: C-H in CC1CC(C#N)OC1=O 429.2, O-H in water, O 496.4
  formed: C-O in N#CC1CC(CO)C(=O)O1 404.0, H-H in hydrogen, [H][H] 435.4

CC1CC(C=O)OC1=O + hydrogen fluoride, F -> O=CF + CC1CCOC1=O: ΔH -7.6 kJ/mol
  broken: C-C in CC1CC(C=O)OC1=O 332.8, F-H in hydrogen fluoride, F 570.3
  formed: C-F in O=CF 504.0, C-H in CC1CCOC1=O 406.7